Bonds broken and formed, calculated (gas phase, 298.15 K, bond dissociation enthalpies in kJ/mol, machine-learned potential, ±2 kJ/mol)

CS(=O)(=O)CC1CCO1 + OO → CS(=O)(=O)O + OCC1CCO1: ΔH -265 kJ/mol
  broken: S-C in CS(=O)(=O)CC1CCO1 305, O-O in OO 210
  formed: S-O in CS(=O)(=O)O 378, C-O in OCC1CCO1 402

CC#CCC(=O)Cl + ClCl → O=C(Cl)CC#CCCl + Cl: ΔH -98 kJ/mol
  broken: C-H in CC#CCC(=O)Cl 383, Cl-Cl in ClCl 242
  formed: C-Cl in O=C(Cl)CC#CCCl 292, H-Cl in Cl 431